## Calculated geometry (isolated molecules, Å, at the energy minimum)

43
C17H19N5OS
H -1.638 -1.621 -2.502
C 0.805 -0.707 2.766
C -2.622 0.119 -1.566
H 0.930 1.189 -4.872
H -0.212 3.944 -1.736
C -1.609 -1.068 -1.565
H 1.645 2.409 -2.467
C -1.946 2.745 -1.114
H 0.865 -3.905 1.589
H -2.350 3.040 -2.082
C 1.006 -3.079 2.270
C 1.706 -2.189 4.412
H -0.992 0.427 -3.659
S 2.382 -2.739 5.901
N 0.319 -0.581 0.037
N 0.045 1.721 2.278
H -2.593 3.154 -0.341
H -0.861 2.165 -3.443
C 1.323 -0.903 4.041
C 0.383 0.623 2.435
H 0.564 -0.940 -1.966
C -1.768 1.244 -1.010
H 1.527 0.274 -3.495
C -0.403 1.017 -1.660
H 0.649 1.749 -0.095
H -1.603 1.023 0.053
H -2.965 0.340 -2.576
C 0.660 -1.801 1.875
O 1.761 2.331 -3.430
H -3.498 -0.100 -0.959
H 2.780 -5.163 5.843
C 1.004 1.194 -3.785
C -0.192 -0.462 -1.340
C -0.398 1.211 -3.184
N 0.437 2.051 -1.039
N 1.958 -4.501 4.041
C 2.403 -4.348 5.245
C 1.551 -3.280 3.539
C -0.471 3.236 -0.950
H -1.819 -1.782 -0.771
H 1.414 -0.066 4.716
N 0.135 -1.695 0.554
H -0.311 3.721 0.010
SMILES: N#Cc1cc2scnc2cc1/N=N/[C@H]1CC[C@@H]2CCN[C@]21CCO

43
C17H19N5OS
C -0.496 2.745 -0.070
C 1.302 -3.173 -3.935
H -0.253 -1.149 2.177
H -0.685 3.815 0.021
C -0.801 2.852 2.986
O -2.131 -0.344 3.878
C 0.949 2.388 0.291
H 0.581 -1.427 -4.995
H 2.275 -3.231 -0.668
H -2.676 -1.652 2.433
C 0.856 0.942 0.772
N 2.140 -5.025 -2.746
C 0.661 0.361 -3.102
H -1.187 -0.908 0.704
H 0.728 1.458 3.210
N 1.599 -0.762 -0.516
C -1.011 -0.515 1.708
H 1.325 3.004 1.108
C 1.006 -1.022 -2.935
H 1.634 2.495 -0.549
H -2.181 1.415 0.318
C -2.302 -0.631 2.504
H -1.102 3.094 4.004
N 0.402 1.463 -3.347
N 0.714 0.107 -0.415
H -3.067 0.021 2.064
C -1.976 2.753 2.027
C 1.891 -2.857 -1.605
C 1.787 -3.689 -2.720
H -0.096 3.619 2.648
H -0.685 2.465 -1.105
C -0.459 0.906 1.583
S 1.305 -4.418 -5.129
C 0.924 -1.839 -4.057
H 1.713 0.597 1.357
H -1.457 0.354 3.907
H -2.340 3.726 1.699
H 2.137 -6.532 -4.193
H -2.796 2.222 2.512
C -1.399 1.924 0.878
C 1.478 -1.543 -1.704
C 1.936 -5.505 -3.929
N -0.243 1.495 2.931
SMILES: N#Cc1cc2scnc2cc1/N=N/[C@H]1CC[C@@H]2CCN[C@@]21CCO

25
C10H8BrF3N2O
C -0.519 -1.290 -0.662
C 0.491 -1.926 0.271
C 0.477 0.747 -1.762
C -1.115 1.073 0.030
H -0.119 4.045 -1.321
H 1.510 -1.655 -0.004
H -0.383 -1.753 -1.639
N 1.884 -0.881 -3.210
C -0.375 0.203 -0.793
O 0.209 -1.428 1.596
F 0.666 -1.295 3.698
C 1.256 -0.142 -2.575
N -1.973 0.565 0.989
C 0.589 2.123 -1.964
F 1.064 -3.161 2.696
H -2.346 1.262 1.613
F 2.313 -1.459 2.318
H 0.388 -3.010 0.272
C -0.172 2.975 -1.184
Br -2.011 3.651 0.847
C 1.054 -1.832 2.555
H 1.252 2.507 -2.724
H -1.610 -0.233 1.485
H -1.526 -1.536 -0.325
C -1.004 2.450 -0.207
SMILES: N#Cc1ccc(Br)c(N)c1CCOC(F)(F)F